Geometry (calculated, gas phase, Å, at the energy minimum):

C[C@@H]1CCN(/C=N/c2ccccc2)[C@](F)(S(C)(=O)=O)C1, C14H19FN2O2S

Rotational constants (GHz): 0.526, 0.190, 0.154

39
C[C@@H]1CCN(/C=N/c2ccccc2)[C@](F)(S(C)(=O)=O)C1
H -1.0021 0.7543 3.0172
H -3.6980 -0.9993 3.4533
H -2.5911 0.9805 2.2795
N 1.4598 -0.9115 -1.0938
H -2.1692 3.3540 2.0660
C 0.5075 -0.1322 -0.7646
N -0.0139 -0.1249 0.5107
O 0.5224 2.5621 2.0803
C 2.9009 -0.6748 -5.0366
C -1.8879 -1.0737 2.2563
C 2.6325 0.4934 -4.3324
H 2.8053 1.4558 -4.7937
C 2.1529 0.4361 -3.0281
H 2.0736 -2.9228 -2.6268
C -0.5352 -1.8049 2.2249
H -0.2211 -2.0442 3.2432
H -2.2081 -1.1481 4.3915
H -1.2781 4.5763 1.1208
H -0.6446 -2.7483 1.6907
H 0.0157 0.5519 -1.4508
O 0.2724 2.7643 -0.3843
C -1.6515 0.4334 2.2014
F -1.9967 0.8544 -0.1076
C -1.6887 3.5689 1.1161
H 2.9128 -2.8211 -4.9578
H 1.0293 -0.2997 2.3068
C -1.0156 0.7995 0.8729
H -2.3657 3.4336 0.2787
H 1.9717 1.3463 -2.4708
C 0.5528 -0.9521 1.5736
C 1.9309 -0.8011 -2.4177
H 1.3264 -1.5561 1.1112
H -2.8442 -2.5413 3.5197
H -2.4477 -1.3443 1.3585
S -0.2971 2.5018 0.9048
H 3.2761 -0.6264 -6.0487
C 2.6981 -1.9072 -4.4216
C 2.2263 -1.9719 -3.1175
C -2.7107 -1.4608 3.4747

C[C@@H]1CCN(/C=N\c2ccccc2)[C@@](F)(S(C)(=O)=O)C1, C14H19FN2O2S

Rotational constants (GHz): 0.511, 0.229, 0.201

39
C[C@@H]1CCN(/C=N\c2ccccc2)[C@@](F)(S(C)(=O)=O)C1
H 3.7337 -3.6900 1.8522
O -2.9262 1.5117 -2.2384
H 3.9569 -1.8002 0.2654
H -2.1674 1.2632 1.1903
F -0.0096 2.2951 -2.1504
H 1.2943 -0.1447 1.1468
H -2.0182 -0.7071 -3.6815
C -1.0883 2.5999 -0.0931
H -0.1273 -2.2990 -0.9028
C 0.7201 -2.6067 -0.3036
H -1.9697 3.0513 -0.5479
C 0.6023 -3.6828 0.5689
C -1.8610 3.1172 2.2229
H 1.5822 0.8121 -2.2800
C -1.3853 2.0213 1.2835
C 1.6793 -4.0738 1.3565
H -0.3383 -4.2118 0.6344
S -1.9067 0.6028 -1.8053
C 3.0170 -2.3240 0.3701
C 1.9268 -1.9088 -0.3973
H -0.2771 0.9082 2.7672
H -0.3204 3.3730 -0.0012
H 0.6736 2.1009 1.8830
C 1.4155 0.1870 -1.4119
H -2.0807 2.7124 3.2102
C 2.8865 -3.3880 1.2524
H -1.0927 3.8844 2.3360
C -0.1158 1.3503 1.7830
C -1.1947 -0.1523 -3.2362
C 0.3297 0.2490 0.8403
H -0.3954 -0.8286 -2.9461
N 0.4971 0.7480 -0.5319
H -2.7633 3.5958 1.8439
H 1.5833 -4.9082 2.0361
O -2.2158 -0.4264 -0.8514
H -0.3893 -0.5702 0.8599
N 2.1106 -0.8791 -1.3364
H -0.8463 0.6207 -3.9134
C -0.5194 1.5973 -1.0745

C[C@@H]1CCN(CCO)CN1, C7H16N2O

Rotational constants (GHz): 2.938, 0.701, 0.662

26
C[C@@H]1CCN(CCO)CN1
H -2.5006 0.0360 -1.2444
C -2.8238 1.4996 0.3151
H -2.8310 -0.6307 0.3651
H 1.7596 -1.2097 -1.3398
H -1.1181 -1.9398 0.7711
C 3.2424 -0.9761 0.1843
N 0.9050 -1.5803 0.4944
H 3.3263 -0.6017 1.2065
H 3.9493 -0.4229 -0.4329
H -2.4192 2.3149 -0.2927
H 3.5198 -2.0282 0.1819
H 1.5709 1.1222 0.6012
O -2.5040 1.6885 1.6775
C 1.4164 0.6711 -0.3829
H -0.5863 -1.7809 -0.9140
H -3.9084 1.5266 0.2208
H -1.6330 1.2858 1.7835
H 2.0372 1.2138 -1.0988
C -0.0476 0.8034 -0.7692
H 1.0123 -1.3015 1.4641
H -0.3555 1.8473 -0.7352
N -0.8821 0.0266 0.1426
C -2.3003 0.1590 -0.1693
C -0.4666 -1.3773 0.1042
H -0.1907 0.4515 -1.8057
C 1.8281 -0.7970 -0.3273

C[C@@H]1CCN[C@@H](B(O)OC(=O)O)CC1, C8H16BNO4

Rotational constants (GHz): 1.605, 0.303, 0.266

30
C[C@@H]1CCN[C@@H](B(O)OC(=O)O)CC1
H -0.8374 -0.7320 -1.1665
H -1.1436 -0.4991 1.8634
H 2.1771 0.9312 -0.2865
H 2.7471 0.1011 1.6590
H 1.1251 0.6085 2.0965
C 0.1476 0.9127 -0.1896
H 2.1858 -2.1531 1.5032
H -0.1121 1.5831 0.6560
C -0.3362 -3.3513 1.7194
C -0.9722 -0.1279 -0.2644
H 0.4961 -4.0477 1.8273
C -1.0573 -1.0723 0.9336
H -2.5159 4.0043 -3.8960
O 1.3380 2.2246 -2.0188
O -2.4783 3.3998 -3.1466
O -1.0705 2.2948 -1.9266
C -1.1911 3.1283 -2.9497
H -1.9200 0.4026 -0.3746
H 1.1851 -1.5936 2.8292
C 1.6922 -0.0579 1.4317
H 1.1825 2.8203 -2.7675
H -0.7203 -3.1350 2.7186
H -1.9856 -1.6416 0.8404
H 0.4022 -2.3099 0.0067
H -1.1256 -3.8512 1.1579
O -0.2949 3.5874 -3.6191
C 0.1057 -2.0654 1.0296
B 0.1839 1.8433 -1.4536
C 1.3378 -1.5099 1.7481
N 1.4550 0.3060 0.0391

C[C@@H]1CCN[C@@H](C(F)(F)F)N1C(=O)N[C@H]1SCC[C@@H]1CO, C12H20F3N3O2S

Rotational constants (GHz): 0.518, 0.162, 0.143

41
C[C@@H]1CCN[C@@H](C(F)(F)F)N1C(=O)N[C@H]1SCC[C@@H]1CO
O -3.2959 -0.3161 2.4736
C 2.5591 -0.9683 -2.3123
N 0.3191 -1.3722 -3.2348
H -1.0194 2.6586 4.5638
C -1.6493 1.4252 2.0520
H 2.2403 1.7928 -2.0355
C -2.8592 0.9743 2.8528
H 2.1097 -2.3195 -3.9275
H 0.7355 1.7430 -1.1135
H 2.9371 -1.8585 -1.8165
H 1.8903 -0.6212 -4.3412
C -0.4652 0.4725 2.2796
C -0.0591 -1.8141 -1.9206
H 2.3615 -0.0521 -0.4237
C 1.7493 -1.3589 -3.5514
C 0.2068 -3.3061 -1.6582
F 1.4934 -3.6572 -1.7886
O -1.3754 -1.0597 0.2839
H -3.6688 1.6953 2.7054
C -1.1743 2.8324 2.4007
H -1.9191 1.3705 0.9960
N 0.5696 -0.9808 -0.9122
H -0.2217 -1.8528 -3.9373
H -2.8115 -0.5935 1.6846
H 3.4191 -0.3690 -2.6077
H 1.2710 0.4661 1.0684
C -0.2345 -0.6232 0.1500
F -0.1829 -3.6781 -0.4449
S 0.6136 1.2208 3.5368
H -0.5252 3.1997 1.6048
H -1.1390 -1.7171 -1.8129
F -0.4844 -4.0303 -2.5529
H -2.6262 0.9526 3.9220
H 0.3006 3.5800 3.8299
C 1.7337 -0.1719 -1.3091
H 0.7737 1.1047 -2.7603
C -0.3745 2.7393 3.6910
C 1.3432 1.2050 -1.8391
N 0.2914 0.2495 1.0562
H -0.8211 -0.4874 2.6491
H -2.0110 3.5257 2.4995

C[C@@H]1CCN[C@H](C(F)(F)F)N1C(=O)N[C@@H]1SCC[C@@H]1CO, C12H20F3N3O2S

Rotational constants (GHz): 0.447, 0.199, 0.173

41
C[C@@H]1CCN[C@H](C(F)(F)F)N1C(=O)N[C@@H]1SCC[C@@H]1CO
H -4.7288 1.6563 -2.2437
H -1.8315 -0.9744 -2.2641
S -2.4103 1.3098 -2.8010
C 1.7780 1.0118 -0.0982
C -2.9652 -1.0796 0.4722
N -0.7423 0.2387 -1.0117
H 4.1985 -1.9172 0.7732
H -4.5786 1.2311 0.1305
C -3.2066 -0.2114 -0.7528
H -2.1331 -0.6736 1.0606
H -3.7168 3.0009 -1.6912
H -1.8609 -2.4945 -0.2216
H -0.6679 1.1611 -0.6258
H 2.2525 -0.7228 2.6244
H -3.8541 -1.0417 1.1027
C 1.3678 1.8735 1.1078
H 3.7326 -1.4541 -0.8616
F 2.0381 1.5990 2.2262
C -1.9908 -0.0698 -1.6846
C 1.8925 -1.5796 2.0594
F 1.5517 3.1620 0.8315
C -3.6423 1.2113 -0.4275
C 3.5896 -1.2203 0.1960
H 3.9755 0.4591 1.5027
H 2.4095 -2.4689 2.4196
C 2.1242 -1.4302 0.5610
H 3.3902 1.0677 -1.2887
H 5.0577 0.3670 0.1299
C 0.1000 -0.7498 -0.5943
H -2.8820 1.7063 0.1835
C 4.0275 0.2112 0.4440
O -0.1770 -1.9382 -0.7504
O -2.7542 -2.4331 0.1473
N 1.2918 -0.3581 -0.0200
H 0.8290 -1.7016 2.2601
H 1.7735 -2.3367 0.0779
C -3.7862 1.9188 -1.7670
H 1.2847 1.4903 -0.9441
F 0.0611 1.7114 1.3829
N 3.1965 1.1577 -0.3011
H -3.9937 -0.6893 -1.3435